Bond lengths and angles of CC(=O)[C@H]1NCc2cnccc2O1, calculated (isolated molecules, atoms numbered as in the SMILES, hydrogens last)

bond	length (Å)
C1-C2	1.498
C2=O3	1.207
C2-C4	1.532
C4-N5	1.408
N5-C6	1.457
C6-C7	1.505
C7:C8	1.392
C8:N9	1.332
N9:C10	1.339
C10:C11	1.384
C11:C12	1.391
C12-O13	1.356
O13-C4	1.459
C12:C7	1.393

angle	value (degrees)
C1-C2-O3	123.9
C1-C2-C4	116.1
O3-C2-C4	119.9
C2-C4-N5	111.1
C2-C4-O13	102.4
N5-C4-O13	115.5
C4-N5-C6	112.4
N5-C6-C7	111.7
C6-C7-C8	123.1
C6-C7-C12	119.8
C8-C7-C12	117.1
C7-C8-N9	125.1
C8-N9-C10	116.3
N9-C10-C11	124.1